# Reaction energies, computed (gas phase, 298.15 K, from a machine-learned potential, ±0.02 eV)

reaction: type, reaction enthalpy (eV)
CB(C)CB(O)O + ClCl -> CB(CCl)CB(O)O + Cl: chlorination of a saturated carbon, -1.303
CB(C)CB(O)O + ClCl -> CB(C)C(Cl)B(O)O + Cl: chlorination of a saturated carbon, -1.274
CB(C)CC#N + ClCl -> CB(CCl)CC#N + Cl: chlorination of a saturated carbon, -1.146
CB(C)CC#N + C -> C#N + CCB(C)C: exchange of groups with methane, 0.599
CB(C)CC(=O)O + ClCl -> CB(CCl)CC(=O)O + Cl: chlorination of a saturated carbon, -1.132
CB(C)CC(=O)O + CO -> COC(=O)CB(C)C + O: esterification with methanol, -0.210
CB(C)CC(C)=O + NO -> CB(C)CC(C)=NO + O: oxime formation, -0.428
CB(C)CC(C)=O + CO -> COC(C)(O)CB(C)C: addition of methanol to the carbonyl group, -0.272
CB(C)CC(F)(F)F + ClCl -> CB(CCl)CC(F)(F)F + Cl: chlorination of a saturated carbon, -1.155
CB(C)CC(F)(F)F + C -> CCB(C)C + FC(F)F: exchange of groups with methane, 0.538
CB(C)CC(F)F + ClCl -> CB(CCl)CC(F)F + Cl: chlorination of a saturated carbon, -1.149
CB(C)CC(N)=O + O -> CB(C)CC(=O)O + N: hydrolysis of the C(=O)-N bond, -0.002
CB(C)CCCO + ClCl -> CB(C)CC(Cl)CO + Cl: chlorination of a saturated carbon, -1.355
CB(C)CCCO + ClCl -> CB(CCl)CCCO + Cl: chlorination of a saturated carbon, -1.201
CB(C)CCO + ClCl -> CB(C)CC(O)Cl + Cl: chlorination of a saturated carbon, -1.548
CB(C)CCc1ccccc1 + ClCl -> CB(CCl)CCc1ccccc1 + Cl: chlorination of a saturated carbon, -1.200
CB(C)CCc1ccccc1 + ClCl -> CB(C)CCc1cccc(Cl)c1 + Cl: chlorination of the aromatic ring, -1.290
CB(C)CF + ClCl -> CB(C)C(F)Cl + Cl: chlorination of a saturated carbon, -1.327
CB(C)CF + ClCl -> CB(CF)CCl + Cl: chlorination of a saturated carbon, -1.141
CB(C)CN(C)C + ClCl -> CB(CCl)CN(C)C + Cl: chlorination of a saturated carbon, -1.164
CB(C)CN(C)C + ClCl -> CB(C)C(Cl)N(C)C + Cl: chlorination of a saturated carbon, -1.474